## Computed bonds broken and formed (isolated molecules, 298.15 K, bond dissociation enthalpies in kJ/mol, from a machine-learned potential, ±2 kJ/mol)

CC(N=O)B(O)O + OO → O + O=NC(CO)B(O)O
Broken: H-C in CC(N=O)B(O)O 424, O-O in OO 210
Formed: H-O in O 496, C-O in O=NC(CO)B(O)O 398
ΔH = 634 - 894 = -260 kJ/mol